# Tautomeric equilibria (calculated, isolated molecules, 298.15 K, ±1.7 kJ/mol)

tautomer A           tautomer B           ΔH (A to B) (kJ/mol)  ΔG (A to B) (kJ/mol)  B at equilibrium (%)
CC(C)CCC(Cl)=C(O)O   CC(C)CCC(Cl)C(=O)O   -87                   -84                   >99
CCC(Cl)=C(N)O        CCC(Cl)C(N)=O        -98                   -98                   >99
CCC(Cl)C(=N)O        CCC(Cl)C(N)=O        -52                   -53                   >99
C=C(O)CC(Cl)CC       CCC(Cl)CC(C)=O       -48                   -51                   >99
CCC(Cl)C=C(C)O       CCC(Cl)CC(C)=O       -43                   -47                   >99
CCC(Cl)N=C(C)O       CCC(Cl)NC(C)=O       -49                   -53                   >99
C=C(O)NC(Cl)CC       CCC(Cl)NC(C)=O       -103                  -108                  >99
COC(O)=C(Cl)CCC(F)F  COC(=O)C(Cl)CCC(F)F  -97                   -93                   >99
C=C(O)OC(Cl)CCCOC    COCCCC(Cl)OC(C)=O    -109                  -113                  >99
C=C(O)CCCC(Cl)SC     CSC(Cl)CCCC(C)=O     -50                   -54                   >99
CSC(Cl)CCC=C(C)O     CSC(Cl)CCCC(C)=O     -30                   -36                   >99
N#CCCC(Cl)C=C(O)O    N#CCCC(Cl)CC(=O)O    -98                   -101                  >99